Conformers, calculated (isolated molecules, atoms numbered as in the SMILES, hydrogens last, machine-learned potential, ±0.004 eV):

CCOc1cnccc1NC(=O)c1cccc(S(C)(=O)=O)c1

conformer	shape	ΔE (eV)
1	C1-C2-O3-C4 -180°; C2-O3-C4-C5 -1°; C8-C9-N10-C11 -1°; C9-N10-C11-O12 -4°; N10-C11-C13-C14 157°	0.000
2	C1-C2-O3-C4 77°; C2-O3-C4-C5 4°; C8-C9-N10-C11 -3°; C9-N10-C11-O12 -3°; N10-C11-C13-C14 157°	0.059
3	C1-C2-O3-C4 -179°; C2-O3-C4-C5 -1°; C8-C9-N10-C11 2°; C9-N10-C11-O12 2°; N10-C11-C13-C14 22°	0.075
4	C1-C2-O3-C4 78°; C2-O3-C4-C5 3°; C8-C9-N10-C11 0°; C9-N10-C11-O12 -2°; N10-C11-C13-C14 169°	0.081
5	C1-C2-O3-C4 -78°; C2-O3-C4-C5 -2°; C8-C9-N10-C11 -5°; C9-N10-C11-O12 -1°; N10-C11-C13-C14 -28°	0.108

O=C(CCl)N(B(OCCO)OC(F)F)[C@@H]1CNC[C@H]1F

conformer	shape	ΔE (eV)
1	O1-C2-C3-Cl4 133°; O1-C2-N5-B6 178°; C2-N5-B6-O7 124°; N5-B6-O7-C8 -19°; B6-O7-C8-C9 123°	0.000
2	O1-C2-C3-Cl4 -138°; O1-C2-N5-B6 -176°; C2-N5-B6-O7 60°; N5-B6-O7-C8 6°; B6-O7-C8-C9 -130°	0.038
3	O1-C2-C3-Cl4 7°; O1-C2-N5-B6 172°; C2-N5-B6-O7 -3°; N5-B6-O7-C8 166°; B6-O7-C8-C9 119°	0.039
4	O1-C2-C3-Cl4 60°; O1-C2-N5-B6 -179°; C2-N5-B6-O7 -135°; N5-B6-O7-C8 -171°; B6-O7-C8-C9 -167°	0.156
5	O1-C2-C3-Cl4 12°; O1-C2-N5-B6 172°; C2-N5-B6-O7 -13°; N5-B6-O7-C8 158°; B6-O7-C8-C9 -126°	0.238

CCC(=S)CC(=O)O

conformer	shape	ΔE (eV)
1	C1-C2-C3-S4 -5°; C2-C3-C5-C6 -75°; C3-C5-C6-O7 5°; C5-C6-O8-H16 180°	0.000
2	C1-C2-C3-S4 95°; C2-C3-C5-C6 -74°; C3-C5-C6-O7 5°; C5-C6-O8-H16 179°	0.036
3	C1-C2-C3-S4 116°; C2-C3-C5-C6 -62°; C3-C5-C6-O7 72°; C5-C6-O8-H16 179°	0.055
4	C1-C2-C3-S4 78°; C2-C3-C5-C6 54°; C3-C5-C6-O7 -92°; C5-C6-O8-H16 -179°	0.067
5	C1-C2-C3-S4 -97°; C2-C3-C5-C6 92°; C3-C5-C6-O7 136°; C5-C6-O8-H16 -180°	0.077

16
CCC(=S)CC(=O)O conformer 1, 0.000 eV
C -0.4155 2.3567 0.8365
C 0.3007 1.0970 0.3935
C -0.3760 -0.2012 0.7291
S -1.7278 -0.3336 1.6114
C 0.3080 -1.4271 0.1801
C 0.0752 -1.5957 -1.3021
O -0.4954 -0.8244 -2.0250
O 0.6034 -2.7558 -1.7368
H -0.5654 2.3650 1.9140
H -1.3950 2.4280 0.3680
H 0.1670 3.2334 0.5582
H 0.4559 1.1013 -0.6888
H 1.3023 1.0485 0.8360
H 1.3895 -1.3646 0.3285
H -0.0455 -2.3254 0.6811
H 0.4186 -2.8021 -2.6835

16
CCC(=S)CC(=O)O conformer 2, 0.036 eV
C -2.2132 0.4083 0.1522
C -1.0468 -0.3114 0.8352
C 0.1802 0.5546 0.8317
S 0.5874 1.5051 2.0794
C 0.9971 0.5393 -0.4331
C 1.7764 -0.7444 -0.5879
O 1.7203 -1.7007 0.1365
O 2.5718 -0.6901 -1.6737
H -3.0979 -0.2252 0.1545
H -2.4475 1.3311 0.6800
H -1.9834 0.6569 -0.8837
H -1.3113 -0.5440 1.8638
H -0.8271 -1.2463 0.3180
H 1.6996 1.3691 -0.4541
H 0.3509 0.6296 -1.3105
H 3.0435 -1.5320 -1.7083

16
CCC(=S)CC(=O)O conformer 3, 0.055 eV
C -0.3981 1.9312 -0.7245
C 0.8044 1.0169 -0.4816
C 0.5267 -0.4074 -0.8729
S 1.3273 -1.1576 -2.0674
C -0.5743 -1.1264 -0.1176
C -0.2461 -1.2359 1.3524
O -0.2673 -0.3243 2.1377
O 0.0982 -2.4893 1.6943
H -1.2283 1.6815 -0.0668
H -0.1202 2.9644 -0.5268
H -0.7353 1.8625 -1.7583
H 1.0559 1.0444 0.5806
H 1.6639 1.3614 -1.0508
H -0.7255 -2.1117 -0.5433
H -1.4928 -0.5429 -0.1916
H 0.3116 -2.4666 2.6363

16
CCC(=S)CC(=O)O conformer 4, 0.067 eV
C -0.1081 1.1334 -1.5166
C -1.1007 0.7522 -0.4147
C -0.4165 0.6543 0.9244
S -0.0261 1.9643 1.7950
C -0.1015 -0.7421 1.4173
C 0.6940 -1.5136 0.3920
O 0.2318 -2.2267 -0.4591
O 2.0135 -1.2818 0.5191
H 0.6652 0.3760 -1.6356
H -0.6284 1.2342 -2.4670
H 0.3682 2.0817 -1.2760
H -1.5726 -0.1998 -0.6599
H -1.8710 1.5185 -0.3495
H -1.0427 -1.2752 1.5546
H 0.4438 -0.6877 2.3537
H 2.4511 -1.7877 -0.1777

C[C@@H](Nc1ccncc1)C(=O)O

conformer	shape	ΔE (eV)
1	C1-C2-N3-C4 -89°; C2-N3-C4-C5 15°; C1-C2-C10-O11 -119°; C2-C10-O12-H22 -179°	0.000
2	C1-C2-N3-C4 -178°; C2-N3-C4-C5 -163°; C1-C2-C10-O11 -90°; C2-C10-O12-H22 -177°	0.023
3	C1-C2-N3-C4 180°; C2-N3-C4-C5 -165°; C1-C2-C10-O11 94°; C2-C10-O12-H22 179°	0.035
4	C1-C2-N3-C4 -155°; C2-N3-C4-C5 158°; C1-C2-C10-O11 78°; C2-C10-O12-H22 -6°	0.073
5	C1-C2-N3-C4 -68°; C2-N3-C4-C5 -20°; C1-C2-C10-O11 85°; C2-C10-O12-H22 177°	0.094

NC(=O)C[C@@H](N)CCl

conformer	shape	ΔE (eV)
1	H9-N1-C2-O3 1°; N1-C2-C4-C5 -35°; C2-C4-C5-N6 71°; C4-C5-N6-H14 64°; C4-C5-C7-Cl8 179°; hydrogen bond N1-H···N6 2.06 Å	0.000
2	H9-N1-C2-O3 -7°; N1-C2-C4-C5 -109°; C2-C4-C5-N6 -64°; C4-C5-N6-H14 38°; C4-C5-C7-Cl8 56°; hydrogen bond N6-H···O3 2.22 Å	0.032
3	H9-N1-C2-O3 -5°; N1-C2-C4-C5 -172°; C2-C4-C5-N6 64°; C4-C5-N6-H14 -70°; C4-C5-C7-Cl8 176°	0.037
4	H9-N1-C2-O3 -179°; N1-C2-C4-C5 174°; C2-C4-C5-N6 67°; C4-C5-N6-H14 -62°; C4-C5-C7-Cl8 66°; hydrogen bond N6-H···O3 2.22 Å	0.046
5	H9-N1-C2-O3 173°; N1-C2-C4-C5 175°; C2-C4-C5-N6 -60°; C4-C5-N6-H14 -174°; C4-C5-C7-Cl8 172°; hydrogen bond N6-H···O3 2.29 Å	0.058

17
NC(=O)C[C@@H](N)CCl conformer 1, 0.000 eV
N 0.9640 0.2474 2.1389
C 0.0214 -0.6855 1.8798
O -0.5321 -1.3400 2.7444
C -0.3122 -0.8951 0.4094
C -0.2795 0.3503 -0.4748
N 1.0980 0.7969 -0.6629
C -1.0102 0.0405 -1.7740
Cl -1.0471 1.4657 -2.8495
H 1.2313 0.3952 3.0942
H 1.4130 0.7312 1.3754
H 0.3883 -1.6358 0.0116
H -1.3004 -1.3505 0.3941
H -0.8145 1.1598 0.0262
H 1.6234 0.0869 -1.1614
H 1.1122 1.6278 -1.2415
H -2.0436 -0.2380 -1.5874
H -0.5121 -0.7568 -2.3226

17
NC(=O)C[C@@H](N)CCl conformer 2, 0.032 eV
N 0.6932 1.8416 1.2278
C 1.1369 0.7080 0.6281
O 1.8799 -0.0795 1.1926
C 0.6306 0.4645 -0.7750
C -0.3739 -0.7020 -0.7933
N 0.1918 -1.9903 -0.4143
C -1.5507 -0.4708 0.1429
Cl -2.4153 1.0571 -0.2210
H 0.9107 1.9680 2.2003
H -0.0666 2.3619 0.8297
H 1.4847 0.1926 -1.3929
H 0.1718 1.3607 -1.1888
H -0.7662 -0.7855 -1.8075
H 0.8566 -1.8567 0.3407
H 0.7083 -2.3848 -1.1881
H -2.2689 -1.2758 0.0402
H -1.2229 -0.4091 1.1784

17
NC(=O)C[C@@H](N)CCl conformer 3, 0.037 eV
N -1.9471 -0.3581 -2.0858
C -1.2937 0.3149 -1.1031
O -1.7061 1.3683 -0.6553
C 0.0006 -0.3298 -0.6443
C 0.5834 0.3613 0.5790
N -0.3354 0.2044 1.6974
C 1.9047 -0.2980 0.9120
Cl 2.7197 0.5267 2.2733
H -2.8368 -0.0068 -2.3884
H -1.6652 -1.2774 -2.3644
H -0.1850 -1.3814 -0.4142
H 0.7057 -0.2880 -1.4786
H 0.7726 1.4100 0.3253
H -1.1561 0.7698 1.5188
H 0.0956 0.5664 2.5392
H 1.7532 -1.3299 1.2188
H 2.5898 -0.2525 0.0702

17
NC(=O)C[C@@H](N)CCl conformer 4, 0.046 eV
N -0.2242 2.1135 -1.9049
C 0.2081 0.9215 -1.4222
O 0.9741 0.2113 -2.0494
C -0.3341 0.5592 -0.0549
C 0.0618 -0.8388 0.3846
N 1.5045 -0.8809 0.6077
C -0.5906 -1.1934 1.7094
Cl -2.3669 -1.3106 1.5699
H -0.8456 2.6984 -1.3819
H 0.1256 2.4293 -2.7901
H 0.0502 1.2811 0.6707
H -1.4211 0.6514 -0.0717
H -0.2774 -1.5508 -0.3755
H 1.9607 -0.6688 -0.2720
H 1.7875 -1.8193 0.8606
H -0.3688 -0.4409 2.4609
H -0.2435 -2.1622 2.0587

COCC[C@@H](Cl)[Si](C)(C)C

conformer	shape	ΔE (eV)
1	C1-O2-C3-C4 -178°; O2-C3-C4-C5 62°; C3-C4-C5-Cl6 66°; C4-C5-Si7-C8 61°	0.000
2	C1-O2-C3-C4 177°; O2-C3-C4-C5 -74°; C3-C4-C5-Cl6 -67°; C4-C5-Si7-C8 -80°	0.032
3	C1-O2-C3-C4 179°; O2-C3-C4-C5 174°; C3-C4-C5-Cl6 63°; C4-C5-Si7-C8 178°	0.048
4	C1-O2-C3-C4 -179°; O2-C3-C4-C5 -52°; C3-C4-C5-Cl6 179°; C4-C5-Si7-C8 74°	0.070
5	C1-O2-C3-C4 80°; O2-C3-C4-C5 176°; C3-C4-C5-Cl6 66°; C4-C5-Si7-C8 59°	0.100